Isomers (computed, isolated molecules, 298.15 K)

**C8H12O2S (±0.2 kcal/mol)**

| isomer | enthalpy above the lowest of these (kcal/mol) |
| --- | --- |
| C=CC/C=C\C(=C)S(C)(=O)=O | 0.8 |
| C=CC/C=C/C(=C)S(C)(=O)=O | 0.0 |

**C13H10N2OS (±0.3 kcal/mol)**

| isomer | enthalpy above the lowest of these (kcal/mol) |
| --- | --- |
| N#Cc1ccc(C/C(=N/O)c2cccs2)cc1 | 0.0 |
| N#Cc1ccc(C/C(=N\O)c2cccs2)cc1 | 0.0 |

**C13H17BN4O2S2 (±0.3 kcal/mol)**

| isomer | enthalpy above the lowest of these (kcal/mol) |
| --- | --- |
| C=C[C@]1([C@@H](Cc2ncsn2)B(O)O)CS[C@H](C)c2c[nH]nc21 | 5.8 |
| C=C[C@]1([C@@H](Cc2ncsn2)B(O)O)CS[C@@H](C)c2c[nH]nc21 | 3.8 |
| C=C[C@]1([C@H](Cc2ncsn2)B(O)O)CS[C@@H](C)c2c[nH]nc21 | 1.8 |
| C=C[C@]1([C@H](Cc2ncsn2)B(O)O)CS[C@H](C)c2c[nH]nc21 | 0.0 |

**C10H12O2 (±0.2 kcal/mol)**

| isomer | enthalpy above the lowest of these (kcal/mol) |
| --- | --- |
| C#CC/C=C\[C@H]1C[C@@H]1OC(C)=O | 1.9 |
| C#CC/C=C\[C@H]1C[C@H]1OC(C)=O | 1.3 |
| C#CC/C=C/[C@H]1C[C@@H]1OC(C)=O | 0.7 |
| C#CC/C=C/[C@H]1C[C@H]1OC(C)=O | 0.0 |

**C9H15BN2O4S (±0.3 kcal/mol)**

| isomer | enthalpy above the lowest of these (kcal/mol) |
| --- | --- |
| CO[C@]1(B(O)OC(N)=O)CC[C@](C)(C#N)CS1 | 2.6 |
| CO[C@]1(B(O)OC(N)=O)CC[C@@](C)(C#N)CS1 | 0.0 |

**C13H16O2 (±0.2 kcal/mol)**

| isomer | enthalpy above the lowest of these (kcal/mol) |
| --- | --- |
| C=C[C@H](O)C[C@@H](C=C)Oc1ccccc1 | 0.6 |
| C=C[C@H](O)C[C@H](C=C)Oc1ccccc1 | 0.0 |

**C11H12N2O5S2 (±0.3 kcal/mol)**

| isomer | enthalpy above the lowest of these (kcal/mol) |
| --- | --- |
| C/C(=C/c1c(C=O)ccnc1SC[N+](=O)[O-])S(C)(=O)=O | 1.2 |
| C/C(=C\c1c(C=O)ccnc1SC[N+](=O)[O-])S(C)(=O)=O | 0.0 |

**C15H15N (±0.7 kcal/mol)**

| isomer | enthalpy above the lowest of these (kcal/mol) |
| --- | --- |
| Cc1ccc(N2C[C@H]2c2ccccc2)cc1 | 20.9 |
| c1ccc(C[C@H]2N[C@H]2c2ccccc2)cc1 | 18.5 |
| Cc1ccc([C@H]2N[C@@H]2c2ccccc2)cc1 | 16.6 |
| N=C(Cc1ccccc1)Cc1ccccc1 | 1.1 |
| Cc1ccc(CC(=N)c2ccccc2)cc1 | 0.0 |